Computed positions (Å), relaxed molecules. Atoms in no particular order

atom x y z
C1 -2.353 -2.907 -0.241
O2 6.453 1.397 0.299
H3 -2.808 -0.795 1.242
N4 5.735 0.425 0.116
C5 -3.080 -1.849 -0.599
H6 1.440 -1.044 -0.512
H7 -0.152 2.417 -0.335
C8 3.811 1.952 0.098
C9 -4.755 -0.332 0.481
O10 6.131 -0.728 0.029
C11 4.293 0.658 -0.003
H12 -2.235 -3.757 -0.898
H13 4.496 2.768 0.262
H14 3.872 -1.417 -0.299
H15 -5.247 -1.220 0.873
C16 2.443 2.157 -0.010
H17 -4.459 1.460 1.158
C18 -3.278 -0.653 0.268
H19 -1.869 -2.953 0.725
C20 0.127 1.370 -0.295
H21 -3.558 -1.817 -1.573
C22 2.092 -0.203 -0.326
C23 3.453 -0.426 -0.217
H24 -0.620 -0.619 -0.238
H25 2.049 3.161 0.072
C26 1.561 1.090 -0.214
C27 -0.839 0.440 -0.303
O28 -4.962 0.688 1.432
S29 -2.525 0.825 -0.505
H30 -5.217 -0.087 -0.482

Bonds of each atom but hydrogen, with their lengths:
C1: C5 1.333, H12 1.081, H19 1.081
O2: N4 1.222
N4: O2 1.222, O10 1.222, C11 1.466
C5: C1 1.333, C18 1.490, H21 1.085
C8: C11 1.385, H13 1.078, C16 1.387
C9: H15 1.088, C18 1.526, O28 1.410, H30 1.096
O10: N4 1.222
C11: N4 1.466, C8 1.385, C23 1.388
C16: C8 1.387, H25 1.082, C26 1.399
C18: H3 1.091, C5 1.490, C9 1.526, S29 1.830
C20: H7 1.084, C26 1.463, C27 1.341
C22: H6 1.080, C23 1.383, C26 1.402
C23: C11 1.388, H14 1.079, C22 1.383
C26: C16 1.399, C20 1.463, C22 1.402
C27: C20 1.341, H24 1.083, S29 1.741
O28: C9 1.410, H17 0.961
S29: C18 1.830, C27 1.741

Double bonds: C1=C5, O2=N4, C20=C27
Aromatic bonds: C8:C11, C8:C16, C11:C23, C16:C26, C22:C23, C22:C26

SMILES: C=C[C@H](CO)S/C=C/c1ccc([N+](=O)[O-])cc1

Atoms in the order of the SMILES: C1, C5, C18, C9, O28, S29, C27, C20, C26, C16, C8, C11, N4, O2, O10, C23, C22

atom x y z
C1 -1.898 -1.644 2.441
F2 0.459 2.897 -1.160
C3 2.736 -0.484 1.072
C4 0.631 0.748 1.628
C5 -0.299 -0.726 -2.455
C6 -0.796 0.304 1.243
C7 -1.438 -0.395 2.410
H8 -1.859 -2.297 1.581
H9 1.010 1.469 0.902
H10 -0.254 -1.453 0.109
F11 0.128 2.166 -3.146
H12 -2.337 -2.049 3.343
H13 3.396 -1.331 1.191
H14 1.309 -1.197 2.421
H15 0.766 0.488 -1.065
O16 -1.094 1.332 -1.475
H17 1.782 -0.910 -2.710
H18 -1.287 -1.006 -2.800
H19 0.733 -1.869 -3.891
H20 0.570 1.274 2.585
H21 -1.506 0.203 3.314
C22 -0.827 -0.535 -0.029
F23 -1.389 3.349 -2.174
C24 -0.483 2.404 -1.983
H25 -1.856 -0.824 -0.253
C26 0.794 -1.193 -3.051
C27 -0.257 0.160 -1.252
H28 -1.369 1.218 1.062
H29 3.048 0.298 0.391
C30 1.589 -0.395 1.747

Bonds of each atom but hydrogen, with their lengths:
C1: C7 1.331, H8 1.081, H12 1.082
F2: C24 1.345
C3: H13 1.080, H29 1.083, C30 1.334
C4: C6 1.543, H9 1.091, H20 1.094, C30 1.496
C5: H18 1.083, C26 1.330, C27 1.495
C6: C4 1.543, C7 1.504, C22 1.524, H28 1.094
C7: C1 1.331, C6 1.504, H21 1.086
F11: C24 1.335
O16: C24 1.334, C27 1.457
C22: C6 1.524, H10 1.091, H25 1.092, C27 1.518
F23: C24 1.323
C24: F2 1.345, F11 1.335, O16 1.334, F23 1.323
C26: C5 1.330, H17 1.083, H19 1.080
C27: C5 1.495, H15 1.090, O16 1.457, C22 1.518
C30: C3 1.334, C4 1.496, H14 1.084

Double bonds: C1=C7, C3=C30, C5=C26

SMILES: C=CC[C@H](C=C)C[C@@H](C=C)OC(F)(F)F

Atoms in the order of the SMILES: C3, C30, C4, C6, C7, C1, C22, C27, C5, C26, O16, C24, F23, F11, F2